## Calculated reaction energies (gas phase, 298.15 K, ±0.02 to 0.05 eV)

reaction	reaction enthalpy (eV)	ΔG (eV)	log10 K
NCc1cc2cccc(F)c2[nH]1 + methane, C → methylamine, CN + Cc1cc2cccc(F)c2[nH]1	0.228	0.129	-2.2
NCc1cc2cccc(F)c2[nH]1 + chlorine, ClCl → NCc1[nH]c2c(F)cccc2c1Cl + hydrogen chloride, Cl	-1.213	-1.198	20.2
NCc1cc2cccc(F)c2[nH]1 + nitric acid, O[N+](=O)[O-] → NCc1cc2cc([N+](=O)[O-])cc(F)c2[nH]1 + water, O	-1.378	-1.312	22.2
NCc1cc2cccc(F)c2[nH]1 + chlorine, ClCl → NCc1cc2ccc(Cl)c(F)c2[nH]1 + hydrogen chloride, Cl	-1.167	-1.147	19.4
NCc1cc2cccc(F)c2[nH]1 + chlorine, ClCl → NC(Cl)c1cc2cccc(F)c2[nH]1 + hydrogen chloride, Cl	-1.451	-1.414	23.9
NCc1cc2cccc(F)c2[nH]1 + nitric acid, O[N+](=O)[O-] → NCc1[nH]c2c(F)cccc2c1[N+](=O)[O-] + water, O	-1.405	-1.335	22.6
O=CC1CC(Cl)CCC1=O + chlorine, ClCl → O=CC1CC(Cl)(Cl)CCC1=O + hydrogen chloride, Cl	-1.204	-1.169	19.8
O=CC1CC(Cl)CCC1=O + hydroxylamine, NO → O=C1CCC(Cl)CC1C=NO + water, O	-0.584	-0.509	8.6
O=CC1CC(Cl)CCC1=O → O=CC1CC=CCC1=O + hydrogen chloride, Cl	0.688	0.200	-3.4
O=CC1CC(Cl)CCC1=O + water, O → O=CC1CC(Cl)CCC1(O)O	-0.418	0.117	-2.0
O=CC1CC(Cl)CCC1=O + hydrogen cyanide, C#N → N#CC(O)C1CC(Cl)CCC1=O	-0.697	-0.187	3.2
O=CC1CC(Cl)CCC1=O + hydrogen peroxide, OO → O=C(O)C1CC(Cl)CCC1=O + water, O	-3.814	-3.722	62.9
O=CC1CC(Cl)CCC1=O + water, O → O=CC1CC(O)CCC1=O + hydrogen chloride, Cl	0.189	0.226	-3.8
O=CC1CC(Cl)CCC1=O + hydrogen, [H][H] → O=CC1CC(Cl)CCC1O	-0.785	-0.374	6.3
O=S(=O)(c1nscc1C#CN(O)c1ncsn1)C1CNCO1 + chlorine, ClCl → O=S(=O)(c1nscc1C#CN(O)c1nsc(Cl)n1)C1CNCO1 + hydrogen chloride, Cl	-0.913	-0.896	15.1
O=S(=O)(c1nscc1C#CN(O)c1ncsn1)C1CNCO1 + chlorine, ClCl → O=S(=O)(c1nsc(Cl)c1C#CN(O)c1ncsn1)C1CNCO1 + hydrogen chloride, Cl	-1.003	-0.987	16.7
O=S(=O)(c1nscc1C#CN(O)c1ncsn1)C1CNCO1 + chlorine, ClCl → O=S(=O)(c1nscc1C#CN(O)c1ncsn1)C1OCNC1Cl + hydrogen chloride, Cl	-1.054	-1.055	17.8
O=S(=O)(c1nscc1C#CN(O)c1ncsn1)C1CNCO1 + nitric acid, O[N+](=O)[O-] → O=[N+]([O-])c1nc(N(O)C#Cc2csnc2S(=O)(=O)C2CNCO2)ns1 + water, O	-0.666	-0.624	10.6
O=S(=O)(c1nscc1C#CN(O)c1ncsn1)C1CNCO1 + nitric acid, O[N+](=O)[O-] → O=[N+]([O-])c1snc(S(=O)(=O)C2CNCO2)c1C#CN(O)c1ncsn1 + water, O	-0.846	-0.794	13.4
O=S(=O)(c1nscc1C#CN(O)c1ncsn1)C1CNCO1 + chlorine, ClCl → O=S(=O)(c1nscc1C#CN(O)c1ncsn1)C1(Cl)CNCO1 + hydrogen chloride, Cl	-1.067	-1.064	18.0
O=S(=O)(c1nscc1C#CN(O)c1ncsn1)C1CNCO1 + hydrogen, [H][H] → O=S(=O)(c1nscc1C=CN(O)c1ncsn1)C1CNCO1	-2.099	-1.712	28.9
O=S(=O)(c1nscc1C#CN(O)c1ncsn1)C1CNCO1 + methane, C → C#CN(O)c1ncsn1 + Cc1csnc1S(=O)(=O)C1CNCO1	0.375	0.207	-3.5
ClC1CCCC(Cc2ccccc2)C1 + nitric acid, O[N+](=O)[O-] → O=[N+]([O-])c1cccc(CC2CCCC(Cl)C2)c1 + water, O	-1.337	-1.258	21.3
ClC1CCCC(Cc2ccccc2)C1 + nitric acid, O[N+](=O)[O-] → O=[N+]([O-])c1ccccc1CC1CCCC(Cl)C1 + water, O	-1.238	-1.152	19.5
ClC1CCCC(Cc2ccccc2)C1 + water, O → OC1CCCC(Cc2ccccc2)C1 + hydrogen chloride, Cl	0.253	0.270	-4.6
ClC1CCCC(Cc2ccccc2)C1 + chlorine, ClCl → Clc1ccc(CC2CCCC(Cl)C2)cc1 + hydrogen chloride, Cl	-1.276	-1.242	21.0
ClC1CCCC(Cc2ccccc2)C1 → C1=CCC(Cc2ccccc2)CC1 + hydrogen chloride, Cl	0.716	0.228	-3.9
ClC1CCCC(Cc2ccccc2)C1 + chlorine, ClCl → Clc1ccccc1CC1CCCC(Cl)C1 + hydrogen chloride, Cl	-1.287	-1.235	20.9
ClC1CCCC(Cc2ccccc2)C1 + chlorine, ClCl → ClC1CC(Cl)CC(Cc2ccccc2)C1 + hydrogen chloride, Cl	-1.357	-1.320	22.3
ClC1CCCC(Cc2ccccc2)C1 + methane, C → CC1CCCC(Cl)C1 + toluene, Cc1ccccc1	0.139	0.004	-0.1
CSCC(C)N + chlorine, ClCl → CSCC(N)CCl + hydrogen chloride, Cl	-1.250	-1.228	20.8
CSCC(C)N + methane, C → ethane, CC + CSCCN	0.272	0.226	-3.8
CSCC(C)N + hydrogen peroxide, OO → CC(N)CS(C)=O + water, O	-2.283	-2.205	37.3
CSCC(C)N + chlorine, ClCl → CSCC(C)(N)Cl + hydrogen chloride, Cl	-1.585	-1.543	26.1